# Deprotonation enthalpies (computed, isolated molecules, 298.15 K, machine-learned potential, ±2 kJ/mol)

## OCc1csc(C(F)(F)F)n1

ion formed: atom; deprotonation enthalpy (kJ/mol)
[O-]Cc1csc(C(F)(F)F)n1: O; 1510.0

## CC(C)(C)C=CC(O)C(F)F

CC(C)(C)C=CC([O-])C(F)F: O; 1512.4

## CC(C)(C)C1=CCCS1(=O)=O

CC(C)(C)C1=CC[CH-]S1(=O)=O: C; 1553.7